**Computed vibrations (isolated molecules, harmonic)**

C#Cc1noc(N(C[P@@](C)[C@@H](C)C(F)(F)F)CC(N)(F)F)n1, C11H14F5N4OP

Frequencies (harmonic, cm-1): 22, 37, 39, 52, 63, 65, 74, 79, 118, 127, 134, 161, 189, 205, 217, 227, 234, 248, 249, 276, 278, 293, 317, 327, 352, 393, 413, 442, 447, 467, 508, 524, 540, 560, 579, 591, 634, 656, 658, 680, 689, 705, 708, 734, 740, 769, 810, 816, 829, 841, 911, 916, 923, 933, 966, 1001, 1020, 1056, 1064, 1074, 1089, 1149, 1153, 1198, 1220, 1272, 1281, 1292, 1292, 1306, 1336, 1347, 1373, 1376, 1384, 1422, 1432, 1457, 1461, 1469, 1480, 1484, 1504, 1514, 1536, 1659, 1678, 2195, 3047, 3052, 3067, 3074, 3074, 3130, 3138, 3141, 3146, 3152, 3158, 3463, 3511, 3607
Zero-point energy: 163.1 kcal/mol
Entropy at 298.15 K (vibrations below 60 cm^-1 counted as 60): 666.8 J/(mol K)
Rotational constants (GHz): 0.399, 0.157, 0.126

C#Cc1noc(N(C[P@@](C)[C@H](C)C(F)(F)F)CC(N)(F)F)n1, C11H14F5N4OP

Frequencies (harmonic, cm-1): 22, 29, 38, 43, 64, 69, 74, 85, 104, 130, 143, 164, 191, 208, 225, 230, 244, 250, 260, 283, 292, 310, 320, 355, 360, 374, 406, 441, 445, 501, 506, 531, 552, 573, 578, 588, 653, 659, 660, 681, 685, 688, 705, 711, 730, 735, 773, 822, 838, 859, 906, 910, 916, 947, 979, 1001, 1024, 1051, 1067, 1070, 1088, 1121, 1152, 1193, 1200, 1268, 1278, 1292, 1308, 1317, 1332, 1355, 1373, 1376, 1390, 1422, 1436, 1448, 1470, 1475, 1479, 1482, 1511, 1518, 1542, 1667, 1686, 2196, 3031, 3050, 3054, 3068, 3085, 3117, 3118, 3130, 3142, 3147, 3150, 3462, 3515, 3642
Zero-point energy: 163.2 kcal/mol
Entropy at 298.15 K (vibrations below 60 cm^-1 counted as 60): 662.1 J/(mol K)
Rotational constants (GHz): 0.289, 0.218, 0.149

C[Si](C)(C)CC(=N)OCc1ccncc1, C11H18N2OSi

Frequencies (harmonic, cm-1): 11, 33, 47, 63, 82, 116, 138, 155, 162, 164, 174, 191, 218, 219, 241, 267, 317, 374, 386, 438, 502, 547, 607, 644, 673, 678, 679, 684, 705, 716, 724, 759, 794, 806, 818, 840, 859, 870, 872, 878, 888, 897, 982, 1003, 1009, 1013, 1031, 1091, 1103, 1110, 1138, 1179, 1236, 1251, 1255, 1288, 1291, 1298, 1302, 1365, 1375, 1419, 1445, 1451, 1455, 1456, 1459, 1468, 1471, 1475, 1497, 1531, 1613, 1649, 1695, 3023, 3026, 3030, 3048, 3085, 3106, 3107, 3108, 3109, 3111, 3111, 3127, 3146, 3170, 3174, 3188, 3212, 3528
Zero-point energy: 171.6 kcal/mol
Entropy at 298.15 K (vibrations below 60 cm^-1 counted as 60): 557.8 J/(mol K)
Rotational constants (GHz): 0.809, 0.376, 0.326

NN[C@@H]1CCCCO1, C5H12N2O

Frequencies (harmonic, cm-1): 118, 158, 226, 249, 327, 379, 388, 454, 507, 523, 595, 786, 823, 864, 884, 914, 954, 968, 1007, 1060, 1092, 1123, 1131, 1180, 1211, 1221, 1246, 1290, 1301, 1329, 1343, 1370, 1381, 1390, 1412, 1419, 1480, 1488, 1500, 1510, 1522, 1676, 2974, 2979, 3026, 3036, 3040, 3085, 3093, 3104, 3107, 3463, 3530, 3573
Zero-point energy: 114.1 kcal/mol
Entropy at 298.15 K (vibrations below 60 cm^-1 counted as 60): 357.3 J/(mol K)
Rotational constants (GHz): 4.149, 1.460, 1.161

CC(=O)CC(=O)Nc1cccc(C=O)c1, C11H11NO3

Frequencies (harmonic, cm-1): 22, 30, 64, 72, 93, 116, 152, 171, 219, 233, 269, 288, 356, 391, 444, 446, 460, 532, 557, 588, 610, 655, 698, 708, 768, 808, 828, 837, 892, 912, 934, 942, 983, 1008, 1011, 1020, 1033, 1052, 1111, 1172, 1188, 1198, 1215, 1275, 1283, 1337, 1355, 1358, 1403, 1415, 1443, 1469, 1471, 1485, 1525, 1607, 1645, 1657, 1745, 1755, 1769, 2933, 3037, 3045, 3115, 3125, 3170, 3179, 3182, 3202, 3253, 3488
Zero-point energy: 127.0 kcal/mol
Entropy at 298.15 K (vibrations below 60 cm^-1 counted as 60): 504.1 J/(mol K)
Rotational constants (GHz): 1.056, 0.312, 0.244

N#Cc1ccnc(S)c1, C6H4N2S

Frequencies (harmonic, cm-1): 129, 130, 174, 259, 279, 376, 425, 455, 457, 555, 618, 725, 741, 848, 858, 895, 922, 990, 1000, 1119, 1144, 1236, 1254, 1314, 1403, 1499, 1587, 1635, 2288, 2718, 3192, 3212, 3228
Zero-point energy: 53.8 kcal/mol
Entropy at 298.15 K (vibrations below 60 cm^-1 counted as 60): 367.1 J/(mol K)
Rotational constants (GHz): 2.935, 0.901, 0.689